## Conformers (calculated, isolated molecules, atoms numbered as in the SMILES, hydrogens last, machine-learned potential, ±0.4 kJ/mol)

### CN[C@H]1CC[C@@](F)(OC)NC1

conformer	shape	relative energy (kJ/mol)
1	C1-N2-C3-C4 165°; C5-C6-O8-C9 -52°; N2 on C3 axial; F7 on C6 axial; O8 on C6 equatorial	0.0
2	C1-N2-C3-C4 71°; C5-C6-O8-C9 -60°; hydrogen bond N2-H···O8 2.27 Å	8.6
3	C1-N2-C3-C4 162°; C5-C6-O8-C9 173°	9.5
4	C1-N2-C3-C4 67°; C5-C6-O8-C9 173°	10.4
5	C1-N2-C3-C4 164°; C5-C6-O8-C9 85°; N2 on C3 axial; F7 on C6 axial; O8 on C6 equatorial	13.8

### CN[C@H]1CC[C@@H](F)[C@H](C(F)(F)F)C1

conformer	shape	relative energy (kJ/mol)
1	C1-N2-C3-C4 68°; C6-C8-C9-F10 -176°; N2 on C3 axial; F7 on C6 equatorial; C9 on C8 equatorial	0.0
2	C1-N2-C3-C4 165°; C6-C8-C9-F10 176°; N2 on C3 equatorial; F7 on C6 axial; C9 on C8 axial	4.3
3	C1-N2-C3-C4 68°; C6-C8-C9-F10 176°; N2 on C3 equatorial; F7 on C6 axial; C9 on C8 axial	5.8
4	C1-N2-C3-C4 174°; C6-C8-C9-F10 -176°; N2 on C3 axial; F7 on C6 equatorial; C9 on C8 equatorial	7.0
5	C1-N2-C3-C4 -64°; C6-C8-C9-F10 57°; N2 on C3 equatorial; F7 on C6 axial; C9 on C8 axial	11.9

### CN[C@H]1CC[C@@H](F)[C@@H](C(F)(F)F)C1

conformer	shape	relative energy (kJ/mol)
1	C1-N2-C3-C4 71°; C6-C8-C9-F10 -51°; N2 on C3 equatorial; F7 on C6 axial; C9 on C8 equatorial	0.0
2	C1-N2-C3-C4 172°; C6-C8-C9-F10 -51°; N2 on C3 equatorial; F7 on C6 axial; C9 on C8 equatorial	0.7
3	C1-N2-C3-C4 -65°; C6-C8-C9-F10 -169°; N2 on C3 equatorial; F7 on C6 axial; C9 on C8 equatorial	6.1
4	C1-N2-C3-C4 179°; C6-C8-C9-F10 75°	29.0